**Bond strengths (calculated, gas phase, 298.15 K, machine-learned potential, ±0.5 kcal/mol)**

**C#CCCC(C)C(C)=O**

{"bond": "C-C", "radicals_formed": "[C]#C + [CH2]CC(C)C(C)=O", "bond_dissociation_enthalpy_kcal_per_mol": 126.2}
{"bond": "C-C", "radicals_formed": "C#C[CH2] + [CH2]C(C)C(C)=O", "bond_dissociation_enthalpy_kcal_per_mol": 80.3}
{"bond": "C-C", "radicals_formed": "C#CC[CH2] + C[CH]C(C)=O", "bond_dissociation_enthalpy_kcal_per_mol": 81.5}
{"bond": "C-C", "radicals_formed": "C#CCC[CH]C(C)=O + [CH3] (methyl radical)", "bond_dissociation_enthalpy_kcal_per_mol": 81.6}
{"bond": "C-C", "radicals_formed": "C#CCC[CH]C + C[C]=O (acetyl radical)", "bond_dissociation_enthalpy_kcal_per_mol": 82.7}
{"bond": "C-C", "radicals_formed": "C#CCCC(C)[C]=O + [CH3] (methyl radical)", "bond_dissociation_enthalpy_kcal_per_mol": 84.7}
{"bond": "C-H", "radicals_formed": "[C]#CCCC(C)C(C)=O + [H] (hydrogen atom)", "bond_dissociation_enthalpy_kcal_per_mol": 132.9}
{"bond": "C-H", "radicals_formed": "C#C[CH]CC(C)C(C)=O + [H] (hydrogen atom)", "bond_dissociation_enthalpy_kcal_per_mol": 89.5}
{"bond": "C-H", "radicals_formed": "C#CC[CH]C(C)C(C)=O + [H] (hydrogen atom)", "bond_dissociation_enthalpy_kcal_per_mol": 101.2}
{"bond": "C-H", "radicals_formed": "C#CCC[C](C)C(C)=O + [H] (hydrogen atom)", "bond_dissociation_enthalpy_kcal_per_mol": 88.8}
{"bond": "C-H", "radicals_formed": "C#CCCC([CH2])C(C)=O + [H] (hydrogen atom)", "bond_dissociation_enthalpy_kcal_per_mol": 101.3}
{"bond": "C-H", "radicals_formed": "C#CCCC(C)C([CH2])=O + [H] (hydrogen atom)", "bond_dissociation_enthalpy_kcal_per_mol": 96.2}

**Nc1ccc(Br)nc1**

{"bond": "C-N", "radicals_formed": "[NH2] (amino radical) + Brc1cc[c]cn1", "bond_dissociation_enthalpy_kcal_per_mol": 105.0}
{"bond": "C-Br", "radicals_formed": "Nc1cc[c]nc1 + [Br] (bromine atom)", "bond_dissociation_enthalpy_kcal_per_mol": 78.4}
{"bond": "N-H", "radicals_formed": "[NH]c1ccc(Br)nc1 + [H] (hydrogen atom)", "bond_dissociation_enthalpy_kcal_per_mol": 91.2}
{"bond": "C-H", "radicals_formed": "Nc1[c]cc(Br)nc1 + [H] (hydrogen atom)", "bond_dissociation_enthalpy_kcal_per_mol": 112.9}
{"bond": "C-H", "radicals_formed": "Nc1c[c]c(Br)nc1 + [H] (hydrogen atom)", "bond_dissociation_enthalpy_kcal_per_mol": 113.9}
{"bond": "C-H", "radicals_formed": "Nc1[c]nc(Br)cc1 + [H] (hydrogen atom)", "bond_dissociation_enthalpy_kcal_per_mol": 107.6}